**Computed tautomers (gas phase, 298.15 K, ±2 kJ/mol)**

tautomer A,tautomer B,ΔH (A to B) (kJ/mol),ΔG (A to B) (kJ/mol),B at equilibrium (%)
O=C1OC(Br)CC1O,OC1=C(O)OC(Br)C1,105.8,103.9,<1
O=C1OC(Br)CC1O,O=C1CC(Br)OC1O,56.7,54.4,<1
O=C1OC(Br)CC1O,OC1=CC(Br)OC1O,77.4,76.1,<1
CN(CC(F)(F)F)C(=O)CCN,CN(CC(F)(F)F)C(O)=CCN,89.6,92.4,<1
COC(=O)CNS(=O)(=O)C[N+](=O)[O-],COC(O)=CNS(=O)(=O)C=[N+]([O-])O,162.5,163.7,<1
COC(=O)CNS(=O)(=O)C[N+](=O)[O-],COC(=O)CNS(=O)(=O)C=[N+]([O-])O,52.2,51.7,<1
COC(=O)CNS(=O)(=O)C[N+](=O)[O-],COC(O)=CNS(=O)(=O)C[N+](=O)[O-],108.1,106.9,<1
CC(C)(C)C=CC(C=O)[N+](=O)[O-],CC(C)(C)C=CC(C=O)=[N+]([O-])O,-3.6,3.8,18
CC(C)(C)C=CC(C=O)[N+](=O)[O-],CC(C)(C)C=CC(=CO)[N+](=O)[O-],-14.2,-8.6,97
COCC(=O)OCC(C)=O,COC=C(O)OC=C(C)O,141.8,142.2,<1
COCC(=O)OCC(C)=O,COCC(=O)OC=C(C)O,38.9,39.8,<1
COCC(=O)OCC(C)=O,COC=C(O)OCC(C)=O,104.8,105.1,<1
COCC(=O)OCC(C)=O,C=C(O)COC(O)=COC,151.7,153.2,<1
C=CN1CCC(OC(C)=O)CC1=O,C=CN1CCC(OC(C)=O)C=C1O,83.2,82.6,<1
C=CN1CCC(OC(C)=O)CC1=O,C=CN1CCC(OC(=C)O)C=C1O,200.6,202.4,<1
C=CN1CCC(OC(C)=O)CC1=O,C=CN1CCC(OC(=C)O)CC1=O,111.5,113.7,<1